## Reaction enthalpies from bond strengths (computed, isolated molecules, 298.15 K, bond dissociation enthalpies in kJ/mol, ±2 kJ/mol)

CCOc1cccnc1 + O (water) → CC(O)Oc1cccnc1 + [H][H] (hydrogen): ΔH 47 kJ/mol
  broken: C-H in CCOc1cccnc1 403, O-H in O (water) 496
  formed: C-O in CC(O)Oc1cccnc1 417, H-H in [H][H] (hydrogen) 435

CCOc1ccco1 + Br (hydrogen bromide) → Brc1ccco1 (2-bromofuran) + CCO (ethanol): ΔH 23 kJ/mol
  broken: C-O in CCOc1ccco1 457, Br-H in Br (hydrogen bromide) 365
  formed: C-Br in Brc1ccco1 (2-bromofuran) 360, O-H in CCO (ethanol) 439